## Reaction enthalpies from bond strengths (calculated, gas phase, 298.15 K, bond dissociation enthalpies in kJ/mol, ±2 kJ/mol)

O=[N+]([O-])c1cc(Cl)cc(Br)n1 + ammonia, N -> N[N+](=O)[O-] + Clc1ccnc(Br)c1; broken N-C in O=[N+]([O-])c1cc(Cl)cc(Br)n1 271.0, N-H in ammonia, N 448.6; formed N-N in N[N+](=O)[O-] 215.4, C-H in Clc1ccnc(Br)c1 454.4; ΔH 719.6 - 669.8 = 49.8 kJ/mol

CC(C)(C)C1CCCC([N+](=O)[O-])O1 + ammonia, N -> NC1CCCC([N+](=O)[O-])O1 + isobutane, CC(C)C; broken C-C in CC(C)(C)C1CCCC([N+](=O)[O-])O1 361.3, N-H in ammonia, N 448.6; formed C-N in NC1CCCC([N+](=O)[O-])O1 385.6, C-H in isobutane, CC(C)C 404.9; ΔH 809.9 - 790.5 = 19.4 kJ/mol

N#Cc1cc(Br)on1 + ammonia, N -> N#CN + Brc1ccno1; broken C-C in N#Cc1cc(Br)on1 550.6, N-H in ammonia, N 448.6; formed C-N in N#CN 489.3, C-H in Brc1ccno1 488.3; ΔH 999.2 - 977.6 = 21.6 kJ/mol

CCOc1cc(N)cc(C(C)(C)C)n1 + water, O -> methanol, CO + COc1cc(N)cc(C(C)(C)C)n1; broken C-C in CCOc1cc(N)cc(C(C)(C)C)n1 373.0, O-H in water, O 496.4; formed C-O in methanol, CO 384.1, C-H in COc1cc(N)cc(C(C)(C)C)n1 410.6; ΔH 869.4 - 794.7 = 74.7 kJ/mol